**Computed geometry (isolated molecules, Å, at the energy minimum)**

21
C9H7BrN2O2
C 1.2600 -0.9774 -1.2058
N -1.9301 0.7374 -0.4424
Br -1.6870 5.0123 1.0303
H 0.4204 3.9262 1.8211
O 2.0086 -4.1004 0.2979
C -0.4514 3.6179 1.2665
N 2.1593 -3.1237 -0.4220
C -1.0280 -1.3585 0.3483
H 0.1924 1.6727 0.9991
H 0.3544 0.8753 -1.8011
H -0.1113 -3.2155 0.9456
H -1.9286 -1.4986 0.9281
H 2.1501 -0.8614 -1.8038
C -0.6069 2.3753 0.8005
C -1.7778 1.8991 0.0712
C -0.8805 -0.1948 -0.4107
C 1.1030 -2.1099 -0.4219
C 0.2620 -0.0150 -1.1953
O 3.1303 -2.9316 -1.1398
H -2.6119 2.5867 -0.0229
C -0.0270 -2.3160 0.3569
SMILES: O=[N+]([O-])c1ccc(/N=C\C=C/Br)cc1

24
C10H9ClN2O2
C 0.6018 -0.2709 3.1447
H -0.3742 -1.1174 -3.3648
C -2.3611 0.1524 -2.0127
H -1.4527 -0.4951 2.5571
H -3.2582 0.5900 -1.5960
O 4.0578 0.5213 3.2869
H 0.4825 -0.6739 4.1377
C -1.2469 0.0406 -1.0873
H 1.1263 1.2310 -0.3865
N 2.9782 0.0864 3.6609
C -0.4635 -0.1741 2.2659
H -3.2308 -0.0615 -3.8992
H -1.5186 -1.7382 -4.5605
C 1.8490 0.1765 2.7309
Cl -0.5522 0.2795 -5.2447
C 2.0603 0.7162 1.4723
C -2.3445 -0.2264 -3.2999
N -1.3904 0.4077 0.1307
C 0.9910 0.7906 0.5913
H 3.0425 1.0702 1.2016
H -0.2964 -0.3610 -1.4453
C -0.2719 0.3322 0.9776
O 2.7726 -0.4213 4.7537
C -1.2005 -0.8550 -4.0143
SMILES: O=[N+]([O-])c1ccc(/N=C/C=C\CCl)cc1

16
C4H5BF3NO2
O -1.0614 3.7285 -0.3297
C 0.3960 -1.0738 -0.2343
F 1.3570 -3.1074 -1.5287
C 1.0738 -3.2790 -0.2257
F 2.1994 -3.6686 0.3653
H -0.8119 3.6765 -1.2518
H -0.0633 1.2453 -1.3557
N 0.5568 -2.1430 0.4439
H -0.3726 0.0643 1.4484
C -0.3244 1.2604 -0.3000
B -0.8888 2.5621 0.3577
O -1.2178 2.5272 1.6735
H 0.6439 -1.0146 -1.2941
H -1.5478 3.3719 1.9871
C -0.1352 0.1259 0.3941
F 0.1964 -4.2756 -0.1501
SMILES: OB(O)/C=C/C=N/C(F)(F)F